Conformers of Cc1c(C[C@@](C=O)(CO)OP(C)C)cccc1C(F)F (computed, gas phase, atoms numbered as in the SMILES, hydrogens last, ±0.1 kcal/mol)

| conformer | shape | relative energy (kcal/mol) |
| --- | --- | --- |
| 1 | C2-C3-C4-C5 88°; C3-C4-C5-C6 54°; C4-C5-C6-O7 92°; C4-C5-C8-O9 -57°; C5-C8-O9-H29 -60°; hydrogen bond O9-H···O7 2.07 Å | 0.00 |
| 2 | C2-C3-C4-C5 90°; C3-C4-C5-C6 -50°; C4-C5-C6-O7 -120°; C4-C5-C8-O9 178°; C5-C8-O9-H29 -50° | 0.73 |
| 3 | C2-C3-C4-C5 -94°; C3-C4-C5-C6 178°; C4-C5-C6-O7 -113°; C4-C5-C8-O9 -55°; C5-C8-O9-H29 -165° | 1.93 |
| 4 | C2-C3-C4-C5 87°; C3-C4-C5-C6 62°; C4-C5-C6-O7 -119°; C4-C5-C8-O9 -59°; C5-C8-O9-H29 -172° | 3.04 |
| 5 | C2-C3-C4-C5 -86°; C3-C4-C5-C6 -136°; C4-C5-C6-O7 34°; C4-C5-C8-O9 -177°; C5-C8-O9-H29 -60° | 3.14 |